Calculated effects of one substituent (isolated molecules, 298.15 K, machine-learned potential, ±0.5 kcal/mol)

Bond dissociation enthalpy:

substituent: molecule, product, bond dissociation enthalpy (kcal/mol)
nitro: CC(CC(C)(C)C)[N+](=O)[O-], CC([CH]C(C)(C)C)[N+](=O)[O-] + [H], 99.1
hydroxy: CC(O)CC(C)(C)C, CC(O)[CH]C(C)(C)C + [H], 98.6
methoxy: COC(C)CC(C)(C)C, COC(C)[CH]C(C)(C)C + [H], 98.3
cyano: CC(C#N)CC(C)(C)C, CC(C#N)[CH]C(C)(C)C + [H], 99.6
aminomethyl: CC(CN)CC(C)(C)C, CC([CH]C(C)(C)C)CN + [H], 97.1
acetamido: CC(=O)NC(C)CC(C)(C)C, CC(=O)NC(C)[CH]C(C)(C)C + [H], 99.3
benzyl: CC(Cc1ccccc1)CC(C)(C)C, CC([CH]C(C)(C)C)Cc1ccccc1 + [H], 96.5
amino: CC(N)CC(C)(C)C, CC(N)[CH]C(C)(C)C + [H], 98.5
methylthio: CSC(C)CC(C)(C)C, CSC(C)[CH]C(C)(C)C + [H], 96.0
hydroperoxy: CC(CC(C)(C)C)OO, CC([CH]C(C)(C)C)OO + [H], 99.1
H: CCCC(C)(C)C, CC[CH]C(C)(C)C + [H], 99.4
methylsulfonyl: CC(CC(C)(C)C)S(C)(=O)=O, CC([CH]C(C)(C)C)S(C)(=O)=O + [H], 97.5
carbamoyl: CC(CC(C)(C)C)C(N)=O, CC([CH]C(C)(C)C)C(N)=O + [H], 98.7
acetoxy: CC(=O)OC(C)CC(C)(C)C, CC(=O)OC(C)[CH]C(C)(C)C + [H], 99.8
chloro: CC(Cl)CC(C)(C)C, CC(Cl)[CH]C(C)(C)C + [H], 96.9
trifluoromethyl: CC(CC(C)(C)C)C(F)(F)F, CC([CH]C(C)(C)C)C(F)(F)F + [H], 98.4
isopropyl: CC(C)C(C)CC(C)(C)C, CC(C)C(C)[CH]C(C)(C)C + [H], 97.1
sulfooxy: CC(CC(C)(C)C)OS(=O)(=O)O, CC([CH]C(C)(C)C)OS(=O)(=O)O + [H], 99.0
cyclopropyl: CC(CC(C)(C)C)C1CC1, CC([CH]C(C)(C)C)C1CC1 + [H], 97.9
carboxy: CC(CC(C)(C)C)C(=O)O, CC([CH]C(C)(C)C)C(=O)O + [H], 99.3

Deprotonation enthalpy:

substituent: molecule, product, deprotonation enthalpy (kcal/mol)
formyl: NC(O)C(=O)NCC=O, NC(O)C(=O)N[CH-]C=O, 346.7
cyano: N#CCNC(=O)C(N)O, N#C[CH-]NC(=O)C(N)O, 358.3
carbamoyl: NC(=O)CNC(=O)C(N)O, NC(=O)[CH-]NC(=O)C(N)O, 359.3
methoxycarbonyl: COC(=O)CNC(=O)C(N)O, COC(=O)[CH-]NC(=O)C(N)O, 356.0
acetyl: CC(=O)CNC(=O)C(N)O, CC(=O)[CH-]NC(=O)C(N)O, 349.5
carboxy: NC(O)C(=O)NCC(=O)O, NC(O)C(=O)N[CH-]C(=O)O, 352.7
nitro: NC(O)C(=O)NC[N+](=O)[O-], NC(O)C(=O)N[CH-][N+](=O)[O-], 342.3
methylsulfonyl: CS(=O)(=O)CNC(=O)C(N)O, CS(=O)(=O)[CH-]NC(=O)C(N)O, 359.8

Proton affinity:

substituent: molecule, product, proton affinity (kcal/mol)
benzyl: Clc1ccc(Cc2ccccc2)nn1, Clc1ccc(Cc2ccccc2)[nH+]n1, 224.5
trifluoromethyl: FC(F)(F)c1ccc(Cl)nn1, FC(F)(F)c1ccc(Cl)n[nH+]1, 204.3
hydroxymethyl: OCc1ccc(Cl)nn1, OCc1ccc(Cl)n[nH+]1, 220.3
carboxy: O=C(O)c1ccc(Cl)nn1, O=C(O)c1ccc(Cl)n[nH+]1, 209.7
ethyl: CCc1ccc(Cl)nn1, CCc1ccc(Cl)n[nH+]1, 220.8
methyl: Cc1ccc(Cl)nn1, Cc1ccc(Cl)n[nH+]1, 218.8
acetoxy: CC(=O)Oc1ccc(Cl)nn1, CC(=O)Oc1ccc(Cl)n[nH+]1, 218.4
ethynyl: C#Cc1ccc(Cl)nn1, C#Cc1ccc(Cl)n[nH+]1, 215.2
amino: Nc1ccc(Cl)nn1, Nc1ccc(Cl)n[nH+]1, 221.1
isopropyl: CC(C)c1ccc(Cl)nn1, CC(C)c1ccc(Cl)n[nH+]1, 221.4
carbamoyl: NC(=O)c1ccc(Cl)nn1, NC(=O)c1ccc(Cl)n[nH+]1, 210.0
chloro: Clc1ccc(Cl)nn1, Clc1ccc(Cl)[nH+]n1, 209.0
fluoro: Fc1ccc(Cl)nn1, Fc1ccc(Cl)n[nH+]1, 204.4
aminomethyl: NCc1ccc(Cl)nn1, NCc1ccc(Cl)n[nH+]1, 225.9
acetyl: CC(=O)c1ccc(Cl)nn1, CC(=O)c1ccc(Cl)n[nH+]1, 212.2
mercapto: Sc1ccc(Cl)nn1, Sc1ccc(Cl)n[nH+]1, 213.1
bromo: Clc1ccc(Br)nn1, Clc1ccc(Br)[nH+]n1, 210.2
methylsulfonyl: CS(=O)(=O)c1ccc(Cl)nn1, CS(=O)(=O)c1ccc(Cl)n[nH+]1, 207.3
methylthio: CSc1ccc(Cl)nn1, CSc1ccc(Cl)n[nH+]1, 218.0
cyclopropyl: Clc1ccc(C2CC2)nn1, Clc1ccc(C2CC2)[nH+]n1, 221.3